Bond dissociation enthalpies, calculated (gas phase, 298.15 K, some bonds left out, ±0.03 eV)

CCc1cc(O)sc1COc1ccns1:

bond	radicals formed	bond dissociation enthalpy (eV)
C-O	[CH2]c1sc(O)cc1CC + [O]c1ccns1	1.901
O-H	CCc1cc([O])sc1COc1ccns1 + [H]	3.056
C-C	[CH3] + [CH2]c1cc(O)sc1COc1ccns1	3.353
C-H	CCc1cc(O)sc1[CH]Oc1ccns1 + [H]	3.639
C-H	C[CH]c1cc(O)sc1COc1ccns1 + [H]	3.788
C-H	[CH2]Cc1cc(O)sc1COc1ccns1 + [H]	4.421
C-O	CCc1cc(O)sc1C[O] + [c]1ccns1	4.500
C-C	[CH2]C + Oc1c[c]c(COc2ccns2)s1	4.567
C-C	CCc1[c]sc(O)c1 + [CH2]Oc1ccns1	4.640
C-H	CCc1cc(O)sc1COc1c[c]ns1 + [H]	4.751
C-O	CCc1c[c]sc1COc1ccns1 + [OH]	4.802
C-H	CCc1cc(O)sc1COc1[c]cns1 + [H]	5.032
C-H	CCc1[c]c(O)sc1COc1ccns1 + [H]	5.036

CCc1cc(OC(F)(F)F)c(OC)c2nnncc12:

bond	radicals formed	bond dissociation enthalpy (eV)
C-O	CCc1cc(OC(F)(F)F)c([O])c2nnncc12 + [CH3]	2.704
C-O	CCc1cc([O])c(OC)c2nnncc12 + F[C](F)F	3.286
C-C	[CH3] + [CH2]c1cc(OC(F)(F)F)c(OC)c2nnncc12	3.307
C-H	C[CH]c1cc(OC(F)(F)F)c(OC)c2nnncc12 + [H]	3.719
C-H	[CH2]Oc1c(OC(F)(F)F)cc(CC)c2cnnnc12 + [H]	4.308
C-O	CCc1cc(OC(F)(F)F)[c]c2nnncc12 + C[O]	4.368
C-H	[CH2]Cc1cc(OC(F)(F)F)c(OC)c2nnncc12 + [H]	4.406
C-C	[CH2]C + COc1c(OC(F)(F)F)c[c]c2cnnnc12	4.539
C-O	CCc1c[c]c(OC)c2nnncc12 + [O]C(F)(F)F	4.618
C-H	CCc1[c]c(OC(F)(F)F)c(OC)c2nnncc12 + [H]	4.965
C-F	CCc1cc(O[C](F)F)c(OC)c2nnncc12 + [F]	5.506

CCc1cc2c(s1)CC2:

bond	radicals formed	bond dissociation enthalpy (eV)
C-C	[CH3] + [CH2]c1cc2c(s1)CC2	3.184
C-H	C[CH]c1cc2c(s1)CC2 + [H]	3.599
C-H	CCc1cc2c(s1)[CH]C2 + [H]	3.922
C-H	CCc1cc2c(s1)C[CH]2 + [H]	4.081
C-H	[CH2]Cc1cc2c(s1)CC2 + [H]	4.406
C-C	[CH2]C + [c]1cc2c(s1)CC2	4.610
C-H	CCc1[c]c2c(s1)CC2 + [H]	4.995

CCc1cc[nH]c1C:

bond	radicals formed	bond dissociation enthalpy (eV)
C-C	[CH3] + [CH2]c1cc[nH]c1C	3.350
C-H	[CH2]c1[nH]ccc1CC + [H]	3.725
C-H	C[CH]c1cc[nH]c1C + [H]	3.811
N-H	CCC1=C(C)[N]C=C1 + [H]	3.893
C-H	[CH2]Cc1cc[nH]c1C + [H]	4.400
C-C	[CH2]C + Cc1[c]cc[nH]1	4.675
C-C	CCc1[c][nH]cc1 + [CH3]	4.805
C-H	CCc1[c]c[nH]c1C + [H]	5.160
C-H	CCc1c[c][nH]c1C + [H]	5.177

CCc1ccc(C(=O)OC2(CO)OCC(CO)CO2)cc1:

bond	radicals formed	bond dissociation enthalpy (eV)
C-C	[CH3] + [CH2]c1ccc(C(=O)OC2(CO)OCC(CO)CO2)cc1	3.347
C-H	C[CH]c1ccc(C(=O)OC2(CO)OCC(CO)CO2)cc1 + [H]	3.720
C-C	CCc1ccc(C(=O)OC2(CO)OC[CH]CO2)cc1 + [CH2]O	3.784
C-C	CCc1ccc(C(=O)O[C]2OCC(CO)CO2)cc1 + [CH2]O	3.861
C-O	CCc1ccc(C([O])=O)cc1 + OC[C]1OCC(CO)CO1	3.976
C-H	CCc1ccc(C(=O)OC2([CH]O)OCC(CO)CO2)cc1 + [H]	4.003
C-H	CCc1ccc(C(=O)OC2(CO)OCC([CH]O)CO2)cc1 + [H]	4.089
C-O	[CH2]C1COC(CO)(OC(=O)c2ccc(CC)cc2)OC1 + [OH]	4.098
C-O	[CH2]C1(OC(=O)c2ccc(CC)cc2)OCC(CO)CO1 + [OH]	4.172
C-H	CCc1ccc(C(=O)OC2(CO)O[CH]C(CO)CO2)cc1 + [H]	4.230
C-H	CCc1ccc(C(=O)OC2(CO)OC[C](CO)CO2)cc1 + [H]	4.355
C-O	CCc1ccc([C]=O)cc1 + [O]C1(CO)OCC(CO)CO1	4.362
C-H	[CH2]Cc1ccc(C(=O)OC2(CO)OCC(CO)CO2)cc1 + [H]	4.379
C-C	[CH2]C + O=C(OC1(CO)OCC(CO)CO1)c1cc[c]cc1	4.423
O-H	CCc1ccc(C(=O)OC2(CO)OCC(C[O])CO2)cc1 + [H]	4.527
C-C	CCc1cc[c]cc1 + O=[C]OC1(CO)OCC(CO)CO1	4.578
O-H	CCc1ccc(C(=O)OC2(C[O])OCC(CO)CO2)cc1 + [H]	4.622
C-H	CCc1[c]cc(C(=O)OC2(CO)OCC(CO)CO2)cc1 + [H]	4.864
C-H	CCc1c[c]c(C(=O)OC2(CO)OCC(CO)CO2)cc1 + [H]	4.910

CCc1ccc(C(=O)Oc2ccc3ccc(C(C)(C)C)cc3c2)o1:

bond	radicals formed	bond dissociation enthalpy (eV)
C-O	CCc1ccc([C]=O)o1 + CC(C)(C)c1ccc2ccc([O])cc2c1	3.158
C-C	[CH3] + [CH2]c1ccc(C(=O)Oc2ccc3ccc(C(C)(C)C)cc3c2)o1	3.235
C-C	CCc1ccc(C(=O)Oc2ccc3ccc([C](C)C)cc3c2)o1 + [CH3]	3.274
C-H	C[CH]c1ccc(C(=O)Oc2ccc3ccc(C(C)(C)C)cc3c2)o1 + [H]	3.656
C-C	CCc1ccc(C(=O)Oc2ccc3cc[c]cc3c2)o1 + C[C](C)C	4.295
C-O	CCc1ccc(C([O])=O)o1 + CC(C)(C)c1ccc2cc[c]cc2c1	4.390
C-H	[CH2]Cc1ccc(C(=O)Oc2ccc3ccc(C(C)(C)C)cc3c2)o1 + [H]	4.429
C-H	[CH2]C(C)(C)c1ccc2ccc(OC(=O)c3ccc(CC)o3)cc2c1 + [H]	4.432
C-H	CCc1ccc(C(=O)Oc2ccc3c[c]c(C(C)(C)C)cc3c2)o1 + [H]	4.832
C-H	CCc1ccc(C(=O)Oc2ccc3ccc(C(C)(C)C)[c]c3c2)o1 + [H]	4.852
C-C	[CH2]C + CC(C)(C)c1ccc2ccc(OC(=O)c3cc[c]o3)cc2c1	4.876
C-H	CCc1ccc(C(=O)Oc2ccc3[c]cc(C(C)(C)C)cc3c2)o1 + [H]	4.893
C-H	CCc1ccc(C(=O)Oc2c[c]c3ccc(C(C)(C)C)cc3c2)o1 + [H]	4.911
C-H	CCc1ccc(C(=O)Oc2[c]c3cc(C(C)(C)C)ccc3cc2)o1 + [H]	4.940
C-H	CCc1ccc(C(=O)Oc2[c]cc3ccc(C(C)(C)C)cc3c2)o1 + [H]	4.952
C-C	CCc1cc[c]o1 + CC(C)(C)c1ccc2ccc(O[C]=O)cc2c1	4.971
C-H	CCc1[c]cc(C(=O)Oc2ccc3ccc(C(C)(C)C)cc3c2)o1 + [H]	5.201
C-H	CCc1c[c]c(C(=O)Oc2ccc3ccc(C(C)(C)C)cc3c2)o1 + [H]	5.220

CCc1ccc(C(C)C2CCCCC2)c(C#N)c1:

bond	radicals formed	bond dissociation enthalpy (eV)
C-C	C[CH]c1ccc(CC)cc1C#N + [CH]1CCCCC1	3.230
C-C	CCc1ccc([CH]C2CCCCC2)c(C#N)c1 + [CH3]	3.265
C-C	[CH3] + [CH2]c1ccc(C(C)C2CCCCC2)c(C#N)c1	3.377
C-H	C[CH]c1ccc(C(C)C2CCCCC2)c(C#N)c1 + [H]	3.804
C-H	CCc1ccc([C](C)C2CCCCC2)c(C#N)c1 + [H]	3.847
C-H	CCc1ccc(C(C)[C]2CCCCC2)c(C#N)c1 + [H]	4.199
C-H	CCc1ccc(C(C)C2C[CH]CCC2)c(C#N)c1 + [H]	4.266
C-H	CCc1ccc(C(C)C2[CH]CCCC2)c(C#N)c1 + [H]	4.273
C-H	CCc1ccc(C(C)C2CC[CH]CC2)c(C#N)c1 + [H]	4.277
C-H	[CH2]C(c1ccc(CC)cc1C#N)C1CCCCC1 + [H]	4.371
C-H	[CH2]Cc1ccc(C(C)C2CCCCC2)c(C#N)c1 + [H]	4.410
C-C	[CH2]C + CC(c1cc[c]cc1C#N)C1CCCCC1	4.457
C-C	CCc1cc[c]c(C#N)c1 + C[CH]C1CCCCC1	4.494
C-H	CCc1c[c]c(C(C)C2CCCCC2)c(C#N)c1 + [H]	4.847
C-H	CCc1[c]cc(C(C)C2CCCCC2)c(C#N)c1 + [H]	4.851
C-H	CCc1[c]c(C#N)c(C(C)C2CCCCC2)cc1 + [H]	4.915
C-C	CCc1c[c]c(C(C)C2CCCCC2)cc1 + [C]#N	5.836

CCc1ccc(CNCC2CC2OC(=O)c2cn[nH]c2)cc1:

bond	radicals formed	bond dissociation enthalpy (eV)
C-N	[CH2]c1ccc(CC)cc1 + [NH]CC1CC1OC(=O)c1cn[nH]c1	3.141
C-C	[CH3] + [CH2]c1ccc(CNCC2CC2OC(=O)c2cn[nH]c2)cc1	3.355
C-H	CCc1ccc([CH]NCC2CC2OC(=O)c2cn[nH]c2)cc1 + [H]	3.616
C-N	CCc1ccc(C[NH])cc1 + [CH2]C1CC1OC(=O)c1cn[nH]c1	3.641
C-O	CCc1ccc(CNCC2CC2[O])cc1 + O=[C]c1cn[nH]c1	3.826
C-H	C[CH]c1ccc(CNCC2CC2OC(=O)c2cn[nH]c2)cc1 + [H]	3.896
C-H	CCc1ccc(CN[CH]C2CC2OC(=O)c2cn[nH]c2)cc1 + [H]	3.958
C-C	[CH2]NCc1ccc(CC)cc1 + O=C(OC1[CH]C1)c1cn[nH]c1	4.111
N-H	CCc1ccc(C[N]CC2CC2OC(=O)c2cn[nH]c2)cc1 + [H]	4.159
C-C	CCc1cc[c]cc1 + [CH2]NCC1CC1OC(=O)c1cn[nH]c1	4.190
C-O	CCc1ccc(CNCC2[CH]C2)cc1 + [O]C(=O)c1cn[nH]c1	4.337
C-H	[CH2]Cc1ccc(CNCC2CC2OC(=O)c2cn[nH]c2)cc1 + [H]	4.377
C-C	[CH2]C + O=C(OC1CC1CNCc1cc[c]cc1)c1cn[nH]c1	4.479
C-H	CCc1ccc(CNC[C]2CC2OC(=O)c2cn[nH]c2)cc1 + [H]	4.632
C-H	CCc1ccc(CNCC2C[C]2OC(=O)c2cn[nH]c2)cc1 + [H]	4.634
N-H	CCc1ccc(CNCC2CC2OC(=O)C2=C[N]N=C2)cc1 + [H]	4.716
C-H	CCc1ccc(CNCC2[CH]C2OC(=O)c2cn[nH]c2)cc1 + [H]	4.767
C-H	CCc1c[c]c(CNCC2CC2OC(=O)c2cn[nH]c2)cc1 + [H]	4.865
C-H	CCc1[c]cc(CNCC2CC2OC(=O)c2cn[nH]c2)cc1 + [H]	4.878
C-C	CCc1ccc(CNCC2CC2O[C]=O)cc1 + [c]1cn[nH]c1	5.117
C-H	CCc1ccc(CNCC2CC2OC(=O)c2[c]n[nH]c2)cc1 + [H]	5.159
C-H	CCc1ccc(CNCC2CC2OC(=O)c2[c][nH]nc2)cc1 + [H]	5.244